Relaxed molecules, calculated positions (Å). Atoms in the order of the SMILES, hydrogens last

C=CC[C@@H](C#N)CC=O

atom x y z
C1 -1.98 1.13 -1.04
C2 -1.28 1.09 0.10
C3 0.21 1.17 0.15
C4 0.86 -0.07 0.80
C5 0.43 -0.18 2.20
N6 0.06 -0.27 3.29
C7 0.53 -1.37 0.07
C8 1.20 -1.47 -1.27
O9 2.01 -0.67 -1.70
H10 -1.49 1.22 -2.00
H11 -3.06 1.08 -1.03
H12 -1.80 1.01 1.04
H13 0.62 1.27 -0.85
H14 0.52 2.05 0.72
H15 1.94 0.07 0.80
H16 -0.54 -1.48 -0.07
H17 0.86 -2.24 0.65
H18 0.92 -2.35 -1.87

O=C(/C=C(/O)C1CC1)Cc1ccc([N+](=O)[O-])cc1

atom x y z
O1 0.73 -0.43 -2.15
C2 1.17 -0.26 -1.02
C3 1.11 -1.21 0.08
C4 0.58 -2.45 0.03
O5 0.64 -3.18 1.18
C6 -0.04 -3.08 -1.15
C7 -1.19 -4.04 -0.98
C8 0.14 -4.56 -1.40
C9 1.81 1.08 -0.67
C10 0.80 1.96 0.01
C11 -0.28 2.46 -0.73
C12 -1.25 3.25 -0.12
C13 -1.12 3.52 1.23
N14 -2.14 4.36 1.89
O15 -3.05 4.78 1.19
O16 -2.02 4.57 3.08
C17 -0.07 3.04 1.99
C18 0.89 2.26 1.37
H19 1.53 -0.90 1.03
H20 0.23 -4.04 1.05
H21 -0.05 -2.43 -2.01
H22 -1.54 -4.25 0.02
H23 -1.98 -3.98 -1.72
H24 0.28 -4.86 -2.42
H25 0.72 -5.13 -0.68
H26 2.15 1.53 -1.60
H27 2.67 0.93 -0.02
H28 -0.36 2.22 -1.78
H29 -2.09 3.64 -0.67
H30 -0.01 3.28 3.04
H31 1.72 1.87 1.94

C=CC/C=C(\O)CCC

atom x y z
C1 -2.28 -0.83 -2.70
C2 -2.49 -0.50 -1.42
C3 -1.92 0.71 -0.75
C4 -1.06 0.38 0.44
C5 0.03 -0.40 0.38
O6 0.47 -1.00 -0.76
C7 0.93 -0.70 1.54
C8 2.36 -0.21 1.31
C9 2.44 1.30 1.15
H10 -1.69 -0.19 -3.35
H11 -2.70 -1.72 -3.14
H12 -3.08 -1.17 -0.80
H13 -1.35 1.29 -1.49
H14 -2.74 1.35 -0.42
H15 -1.31 0.80 1.40
H16 -0.22 -0.96 -1.43
H17 0.51 -0.24 2.43
H18 0.95 -1.78 1.70
H19 2.97 -0.52 2.16
H20 2.77 -0.70 0.43
H21 3.47 1.63 1.00
H22 2.05 1.81 2.03
H23 1.86 1.63 0.29

C=C[C@@H](OC/C=C/C1CCC1)C(N)=O

atom x y z
C1 2.75 1.18 0.37
C2 1.88 1.87 -0.36
C3 0.45 2.09 0.04
O4 0.20 1.53 1.31
C5 -1.16 1.17 1.49
C6 -1.52 -0.13 0.82
C7 -0.65 -0.96 0.25
C8 -1.01 -2.24 -0.42
C9 -0.50 -2.48 -1.86
C10 -0.28 -3.96 -1.49
C11 -0.25 -3.53 -0.01
C12 0.16 3.59 -0.01
N13 0.05 4.19 1.20
O14 0.06 4.17 -1.08
H15 3.77 1.07 0.04
H16 2.46 0.73 1.31
H17 2.16 2.34 -1.29
H18 -0.20 1.63 -0.72
H19 -1.31 1.09 2.57
H20 -1.82 1.97 1.13
H21 -2.58 -0.38 0.83
H22 0.40 -0.69 0.25
H23 -2.09 -2.40 -0.37
H24 0.45 -1.96 -2.02
H25 -1.18 -2.24 -2.68
H26 -1.16 -4.56 -1.71
H27 0.60 -4.46 -1.89
H28 0.76 -3.28 0.31
H29 -0.71 -4.17 0.73
H30 -0.01 5.19 1.23
H31 0.26 3.66 2.02

NC(=O)[C@@H]1C(=O)N[C@@H]1CCO

atom x y z
N1 -0.41 -1.90 -2.37
C2 0.30 -1.79 -1.22
O3 1.49 -2.00 -1.13
C4 -0.54 -1.41 -0.02
C5 -1.82 -0.60 -0.27
O6 -2.76 -0.72 -1.02
N7 -1.45 0.34 0.63
C8 -0.10 -0.20 0.85
C9 1.03 0.66 0.31
C10 1.28 1.88 1.17
O11 0.07 2.65 1.22
H12 0.07 -2.20 -3.20
H13 -1.39 -1.70 -2.38
H14 -0.72 -2.31 0.56
H15 -1.76 1.29 0.76
H16 0.08 -0.46 1.90
H17 0.79 0.96 -0.71
H18 1.94 0.06 0.27
H19 2.09 2.47 0.74
H20 1.56 1.57 2.18
H21 0.24 3.45 1.71

C=C(C)/C=C/N(C)CC(F)(F)F

atom x y z
C1 -3.47 -0.77 0.59
C2 -2.16 -1.05 0.45
C3 -1.69 -2.46 0.23
C4 -1.17 0.02 0.49
C5 0.15 -0.19 0.37
N6 1.14 0.77 0.47
C7 0.74 2.16 0.60
C8 2.42 0.49 -0.13
C9 2.47 0.66 -1.64
F10 1.61 -0.14 -2.26
F11 2.19 1.91 -2.00
F12 3.69 0.37 -2.09
H13 -3.81 0.24 0.74
H14 -4.21 -1.55 0.55
H15 -2.53 -3.14 0.23
H16 -0.99 -2.77 1.01
H17 -1.18 -2.55 -0.73
H18 -1.55 1.03 0.63
H19 0.53 -1.19 0.20
H20 0.18 2.51 -0.27
H21 0.12 2.27 1.49
H22 1.63 2.77 0.71
H23 2.70 -0.55 0.08
H24 3.18 1.14 0.29